Geometry of CP(C)/C=C/C=C=O, C6H9OP (computed, gas phase, Å, at the energy minimum):

Rotational constants (GHz): 5.185, 0.579, 0.558

17
CP(C)/C=C/C=C=O C6H9OP
H 0.91 -1.20 -1.63
H 1.10 2.62 0.04
H -2.17 -0.92 -2.13
C -0.26 -0.11 -0.28
H -0.19 2.34 1.23
P 1.13 0.31 0.80
C -0.92 -1.96 -3.38
H 1.08 0.11 3.22
C 0.84 2.11 0.97
H 0.37 -1.32 2.45
C -0.08 -0.85 -1.39
C 0.42 -0.23 2.41
O -0.72 -2.60 -4.32
H -1.26 0.25 -0.03
H 1.49 2.50 1.76
C -1.15 -1.23 -2.30
H -0.58 0.18 2.58